# Tautomeric equilibria (computed, isolated molecules, 298.15 K, from a machine-learned potential, ±3 kJ/mol)

tautomer A: tautomer B | ΔH (A to B) (kJ/mol) | ΔG (A to B) (kJ/mol)
- COC(O)=C1CCCC1C(=O)N=[N+]=[N-]: COC(=O)C1CCCC1C(=O)N=[N+]=[N-] | -96.7 | -98.7
- COC(O)=C1CCCC1=C(O)N=[N+]=[N-]: COC(=O)C1CCCC1C(=O)N=[N+]=[N-] | -161.8 | -162.0
- COC(=O)C1CCCC1=C(O)N=[N+]=[N-]: COC(=O)C1CCCC1C(=O)N=[N+]=[N-] | -63.1 | -65.0